## Calculated bonds broken and formed (isolated molecules, 298.15 K, bond dissociation enthalpies in kJ/mol, ±2 kJ/mol)

Cc1ccc(-c2ccc(N)[nH]2)cc1 + hydrogen sulfide (S) → Cc1ccc(S)cc1 + Nc1ccc[nH]1; broken C-C in Cc1ccc(-c2ccc(N)[nH]2)cc1 529, S-H in hydrogen sulfide (S) 380; formed C-S in Cc1ccc(S)cc1 367, C-H in Nc1ccc[nH]1 500; ΔH 909 - 867 = 42 kJ/mol

Cc1ccc(C(C)(C)C)[nH]1 + hydrogen fluoride (F) → Cc1ccc(F)[nH]1 + isobutane (CC(C)C); broken C-C in Cc1ccc(C(C)(C)C)[nH]1 448, F-H in hydrogen fluoride (F) 570; formed C-F in Cc1ccc(F)[nH]1 540, C-H in isobutane (CC(C)C) 405; ΔH 1018 - 945 = 73 kJ/mol